Conformers of C=C[C@H](N/C=C\Oc1ccccc1)OC (calculated, gas phase, atoms numbered as in the SMILES, hydrogens last, ±0.1 kcal/mol)

conformer: shape | relative energy (kcal/mol)
1: C1-C2-C3-N4 -12°; C2-C3-N4-C5 90°; C3-N4-C5-C6 -145°; C5-C6-O7-C8 137°; C6-O7-C8-C9 -19° | 0.00
2: C1-C2-C3-N4 -17°; C2-C3-N4-C5 -59°; C3-N4-C5-C6 152°; C5-C6-O7-C8 -132°; C6-O7-C8-C9 19° | 0.73
3: C1-C2-C3-N4 -18°; C2-C3-N4-C5 -58°; C3-N4-C5-C6 154°; C5-C6-O7-C8 -135°; C6-O7-C8-C9 19° | 0.73
4: C1-C2-C3-N4 -126°; C2-C3-N4-C5 178°; C3-N4-C5-C6 149°; C5-C6-O7-C8 -79°; C6-O7-C8-C9 -173° | 1.33
5: C1-C2-C3-N4 -108°; C2-C3-N4-C5 -57°; C3-N4-C5-C6 152°; C5-C6-O7-C8 -76°; C6-O7-C8-C9 -1° | 2.04